Proton affinities, calculated (isolated molecules, 298.15 K, from a machine-learned potential, ±2 kJ/mol)

COCS(=O)(=O)c1cc(O)cc2c1NCC2Sc1cccnc1

ion formed,atom,proton affinity (kJ/mol)
COCS(=O)(=O)c1cc(O)cc2c1NCC2Sc1ccc[nH+]c1,N,983
COCS(=O)(=O)c1cc(O)cc2c1[NH2+]CC2Sc1cccnc1,N,942
COCS(=O)(=O)c1cc(O)cc2c1NCC2[SH+]c1cccnc1,S,849

COCSC1SC1F

ion formed,atom,proton affinity (kJ/mol)
C[OH+]CSC1SC1F,O,824
COC[SH+]C1SC1F,S,803

COCSc1ccoc1

ion formed,atom,proton affinity (kJ/mol)
COC[SH+]c1ccoc1,S,820
C[OH+]CSc1ccoc1,O,814